Calculated conformers of CN(/C=C/CCO)Cc1cccs1 (gas phase, atoms numbered as in the SMILES, hydrogens last, ±0.1 kcal/mol)

conformer: shape, relative energy (kcal/mol)
1: C1-N2-C3-C4 -6°; C3-C4-C5-C6 -105°; C4-C5-C6-O7 61°; C5-C6-O7-H23 -52°; C1-N2-C8-C9 -69°, 0.00
2: C1-N2-C3-C4 -7°; C3-C4-C5-C6 106°; C4-C5-C6-O7 -62°; C5-C6-O7-H23 47°; C1-N2-C8-C9 -59°, 0.87
3: C1-N2-C3-C4 7°; C3-C4-C5-C6 -103°; C4-C5-C6-O7 62°; C5-C6-O7-H23 -47°; C1-N2-C8-C9 62°, 1.34
4: C1-N2-C3-C4 -7°; C3-C4-C5-C6 103°; C4-C5-C6-O7 59°; C5-C6-O7-H23 -64°; C1-N2-C8-C9 -64°, 3.17
5: C1-N2-C3-C4 -7°; C3-C4-C5-C6 108°; C4-C5-C6-O7 180°; C5-C6-O7-H23 -62°; C1-N2-C8-C9 -66°, 3.47